Distorted molecules: computed positions (Å) and forces (eV/Å, ±0.009); atoms in the order of the SMILES, hydrogens last

# N#Cc1ccc([C@H]2CC[C@@H](C#N)CC2)cc1

Energy above the relaxed shape: 10.031 eV

30
positions, forces
N 0.532 -3.266 -5.499 0.024 -0.716 0.004
C 0.431 -2.972 -4.381 0.187 3.403 1.525
C 0.288 -2.063 -3.127 -3.809 -6.560 -1.468
C -0.662 -2.796 -2.136 7.021 6.059 -8.069
C -0.831 -2.228 -1.082 -1.603 7.726 11.697
C -0.218 -0.849 -0.806 1.300 -1.518 0.774
C -0.261 -0.177 0.685 -11.128 1.166 -12.909
C 0.791 0.041 1.307 15.096 -2.590 8.976
C 0.639 0.596 2.744 -2.259 1.707 -3.046
C -0.043 2.069 2.403 3.111 -2.820 9.441
C 0.992 2.818 1.845 -11.184 -10.628 7.792
N 1.580 3.483 1.300 11.801 12.349 -9.948
C -1.274 1.767 1.795 -3.978 6.816 -2.713
C -1.039 1.201 0.482 -0.846 -2.076 -4.863
C 0.662 -0.353 -1.764 -1.437 4.692 5.840
C 0.739 -0.828 -2.972 3.252 -2.014 -5.469
H -0.846 -3.616 -2.481 -2.795 -9.265 -3.003
H -1.400 -2.596 -0.205 0.186 -0.062 -0.774
H -0.955 -0.773 1.035 -3.178 -3.061 2.959
H 1.679 0.494 0.815 -0.965 0.295 -0.024
H 1.289 -1.049 1.570 -0.669 1.952 -0.681
H 1.555 0.686 3.175 2.638 0.496 1.172
H 0.066 -0.082 3.351 -0.815 0.144 0.166
H -0.112 2.582 3.539 -0.445 -1.165 -2.801
H -2.097 1.356 2.339 0.215 -0.705 0.754
H -1.682 2.971 1.629 0.292 -2.984 0.053
H -0.532 1.762 -0.323 1.260 0.681 1.415
H -1.871 1.122 -0.335 -0.012 -0.715 2.412
H 1.159 0.635 -1.582 -0.386 -1.003 0.189
H 1.492 -0.518 -3.729 -0.872 0.395 0.600

# CP(C)c1ccc(C(C)(C)C)s1

Energy above the relaxed shape: 6.342 eV

29
positions, forces
C 1.301 0.016 3.792 1.540 3.669 0.052
P 2.266 0.969 2.520 0.549 0.180 0.415
C 3.650 -0.204 1.904 -5.800 -6.735 11.957
C 1.091 0.911 1.185 -0.106 3.112 -2.679
C 0.816 2.098 0.329 -2.235 -3.645 1.657
C -0.219 1.622 -0.643 0.566 4.397 -0.801
C -0.593 0.362 -0.777 0.832 -3.308 2.167
C -1.575 -0.491 -1.744 7.428 3.737 1.673
C -2.027 0.651 -2.619 -12.146 -10.100 8.213
C -2.508 -1.165 -0.888 -1.871 3.150 3.997
C -0.590 -1.465 -2.426 -2.473 -1.035 -0.596
S 0.336 -0.507 0.586 -0.729 0.348 -1.106
H 0.919 -0.822 3.390 -1.017 -3.267 -0.921
H 0.484 0.684 4.053 0.002 0.021 0.209
H 1.998 -0.048 4.600 -0.002 -0.666 0.750
H 3.815 0.116 1.078 3.439 3.881 -9.689
H 4.355 -0.317 2.852 -0.967 0.168 -2.783
H 2.957 -1.292 1.689 2.436 2.756 0.780
H 0.892 3.170 0.669 0.378 -1.485 -0.623
H -0.710 2.390 -1.291 0.556 -0.597 0.453
H -2.670 -0.049 -3.334 0.084 1.658 0.880
H -2.750 1.115 -1.908 0.612 0.851 -1.455
H -1.548 1.031 -3.241 8.564 6.838 -8.628
H -3.137 -0.370 -0.181 1.446 -1.782 -1.947
H -2.065 -1.800 -0.147 0.413 -0.523 -0.011
H -3.179 -1.639 -1.470 -2.542 -2.052 -1.649
H -1.347 -1.948 -3.089 0.957 -0.526 -0.069
H 0.151 -1.018 -3.072 0.247 0.295 0.217
H -0.178 -2.229 -1.735 -0.166 0.658 -0.465

# O=C(O)N(c1ccccc1)c1ccc(Cl)cc1

Energy above the relaxed shape: 1.870 eV

27
positions, forces
O -2.043 1.763 1.824 -0.223 -1.116 -0.154
C -1.917 0.676 1.254 -5.375 2.684 3.536
O -2.895 -0.280 1.241 0.170 0.454 0.380
N -0.970 0.322 0.544 9.270 -0.383 -4.418
C -0.768 -0.967 0.004 -0.554 -1.720 -0.741
C -0.639 -1.112 -1.397 -0.223 1.923 -0.601
C -0.500 -2.334 -2.013 0.255 0.080 0.432
C -0.425 -3.446 -1.153 -0.351 -2.948 -3.338
C -0.536 -3.414 0.187 -0.624 3.864 1.299
C -0.747 -2.110 0.793 1.107 -1.215 -2.475
C 0.287 1.205 0.359 -1.455 -1.608 0.403
C 1.549 0.615 0.303 -1.584 4.168 -0.195
C 2.648 1.409 0.120 0.701 1.978 -0.284
C 2.469 2.776 -0.058 0.746 0.367 -0.431
Cl 3.877 3.854 -0.283 -0.912 -0.822 0.154
C 1.193 3.323 -0.104 3.419 4.393 0.160
C 0.161 2.568 0.187 -4.682 -1.486 -0.049
H -3.541 0.155 1.782 -1.010 0.039 0.499
H -0.659 -0.178 -2.013 -0.049 -0.913 0.621
H -0.435 -2.404 -3.120 -0.038 -0.114 1.111
H -0.408 -4.461 -1.674 0.288 1.354 0.834
H -0.510 -4.227 0.844 0.113 -1.254 0.438
H -0.685 -2.053 1.818 -0.388 0.304 2.135
H 1.701 -0.339 0.412 0.465 -5.219 0.607
H 3.667 1.094 0.114 0.304 -0.753 0.054
H 1.121 4.463 -0.153 -0.093 -1.852 -0.259
H -0.859 2.985 0.163 0.723 -0.206 0.277

# N#C[C@@](N)(F)C[C@H]1CO1

Energy above the relaxed shape: 0.846 eV

16
positions, forces
N -2.842 -2.329 -0.476 5.298 7.140 1.894
C -2.103 -1.331 -0.212 -8.140 -10.808 -2.878
C -1.270 -0.282 0.060 2.367 2.995 0.674
N -1.478 0.739 -0.881 0.141 0.328 -0.117
F -1.600 0.109 1.375 0.069 0.263 0.420
C 0.185 -0.737 0.091 0.267 0.059 0.020
C 1.086 0.338 0.625 0.011 0.010 0.003
C 2.401 0.578 0.037 0.012 -0.017 -0.031
O 1.310 1.461 -0.242 0.005 -0.004 0.007
H -0.779 1.465 -0.817 -0.003 0.033 -0.020
H -2.415 1.112 -0.851 0.007 -0.026 0.000
H 0.479 -1.017 -0.919 -0.006 0.007 0.008
H 0.256 -1.615 0.733 -0.015 0.005 -0.004
H 0.929 0.619 1.659 -0.006 -0.004 -0.001
H 3.186 1.008 0.644 0.000 0.003 0.000
H 2.720 -0.027 -0.803 -0.007 0.015 0.022

# C[C@@H](CN(C)C)OC(=O)CB(O)O

Energy above the relaxed shape: 0.444 eV

29
positions, forces
C 1.686 -1.007 1.556 0.522 0.316 1.373
C 1.042 0.021 0.685 0.456 -0.653 -1.149
C 1.946 0.410 -0.480 -0.401 -0.982 -1.043
N 1.674 1.700 -1.060 -0.794 0.496 0.120
C 2.682 2.053 -2.029 1.190 -2.179 0.093
C 0.324 1.788 -1.646 1.656 0.527 -2.077
O -0.140 -0.573 0.106 -0.842 -0.005 0.328
C -1.265 -0.535 0.855 0.710 0.399 -0.614
O -1.307 0.009 1.944 -0.052 -0.264 -0.196
C -2.434 -1.156 0.152 0.313 -0.358 -0.400
B -3.478 -1.739 1.170 -2.120 -1.423 -2.982
O -3.615 -1.317 2.387 -0.248 0.325 2.486
O -4.457 -2.619 0.630 2.009 1.063 -0.117
H 2.016 -1.876 1.024 0.093 -0.399 -0.515
H 1.036 -1.328 2.369 -0.215 0.027 -0.169
H 2.557 -0.571 2.060 -0.047 -0.032 -0.203
H 0.780 0.898 1.220 -0.370 0.734 0.605
H 2.967 0.420 -0.144 0.469 0.016 0.307
H 1.892 -0.407 -1.278 -0.033 0.586 0.779
H 2.546 3.030 -2.382 -0.324 1.314 -0.518
H 3.692 1.996 -1.553 -0.760 0.062 -0.310
H 2.707 1.331 -2.907 -0.091 0.658 0.655
H -0.407 1.698 -0.895 -0.923 -0.223 0.777
H 0.197 0.995 -2.457 -0.100 0.799 0.864
H 0.233 2.807 -2.127 0.000 -1.135 0.496
H -2.924 -0.357 -0.440 0.150 -0.320 0.328
H -2.123 -1.925 -0.578 0.045 0.488 0.326
H -2.894 -0.732 2.639 0.238 0.315 0.085
H -5.086 -2.894 1.276 -0.529 -0.150 0.669

# C=C[C@H](C[C@H](C=C)C(C)C)[S@](C)=O

Energy above the relaxed shape: 0.537 eV

33
positions, forces
C 1.877 -1.468 3.028 0.448 -0.626 0.544
C 2.074 -0.786 1.903 -2.312 0.168 0.182
C 0.931 -0.054 1.209 0.325 0.817 1.590
C 0.796 -0.406 -0.235 0.747 -0.836 -1.024
C -0.576 -0.125 -0.862 0.865 -1.629 -0.455
C -1.605 -0.925 -0.110 -0.949 2.888 0.444
C -2.574 -0.337 0.629 1.268 1.044 -1.047
C -0.565 -0.508 -2.372 -1.633 0.880 0.316
C -1.951 -0.199 -2.991 0.514 0.998 0.958
C 0.469 0.232 -3.177 1.872 -0.195 1.147
S 1.351 1.762 1.304 1.907 -1.875 1.484
C 0.892 1.982 3.007 1.998 0.925 1.009
O 0.370 2.469 0.542 -2.155 1.733 -1.872
H 2.695 -2.030 3.470 -0.008 0.126 -0.052
H 0.935 -1.574 3.565 0.075 0.332 -0.416
H 3.016 -0.786 1.428 0.947 0.080 -0.462
H -0.039 -0.158 1.761 0.848 -0.122 -0.399
H 1.012 -1.486 -0.308 -0.189 0.144 -0.107
H 1.617 0.063 -0.819 -0.493 -0.016 0.332
H -0.734 0.914 -0.770 -0.569 1.200 0.111
H -1.572 -1.961 -0.184 0.134 -1.775 -0.157
H -3.312 -0.921 1.102 -0.723 -0.466 0.608
H -2.634 0.781 0.701 0.053 -1.237 -0.044
H -0.408 -1.568 -2.444 0.227 -0.658 -0.059
H -2.769 -0.679 -2.487 -0.268 -0.566 0.111
H -2.181 0.877 -2.901 0.311 -0.254 -0.062
H -1.931 -0.430 -4.028 -0.191 -0.350 -0.878
H 0.388 0.034 -4.232 -0.105 -0.037 -0.401
H 1.490 -0.103 -2.841 -0.797 0.353 -0.588
H 0.441 1.309 -2.988 -0.207 -0.063 -0.129
H 1.538 1.368 3.655 -0.417 -0.032 -0.318
H -0.133 1.792 3.141 -1.301 -0.390 0.121
H 1.113 3.031 3.304 -0.223 -0.561 -0.488